Bonds broken and formed (computed, isolated molecules, 298.15 K, bond dissociation enthalpies in kcal/mol, from a machine-learned potential, ±0.5 kcal/mol):

CC(=O)CC(O)C#N + BrBr -> CC(=O)CC(O)(Br)C#N + Br; broken C-H in CC(=O)CC(O)C#N 85.6, Br-Br in BrBr 46.0; formed C-Br in CC(=O)CC(O)(Br)C#N 54.9, H-Br in Br 87.2; ΔH 131.6 - 142.1 = -10.5 kcal/mol